Calculated positions (Å) and forces (eV/Å, ±0.009), distorted molecules. Atoms in the order of the SMILES, hydrogens last

# FC(F)(F)CCCc1ccc(C(F)(F)F)cc1

Energy above the relaxed shape: 2.311 eV

| atom | x (Å) | y (Å) | z (Å) | Fx (eV/Å) | Fy (eV/Å) | Fz (eV/Å) |
| --- | --- | --- | --- | --- | --- | --- |
| F1 | 1.159 | 1.432 | -4.300 | 0.488 | -2.075 | -4.904 |
| C2 | 1.366 | 1.635 | -3.096 | -1.415 | 4.585 | 3.099 |
| F3 | 0.466 | 2.723 | -2.907 | 0.707 | -0.580 | 1.137 |
| F4 | 2.585 | 2.174 | -2.895 | -0.234 | -0.663 | -0.123 |
| C5 | 1.050 | 0.548 | -2.185 | 0.646 | -1.557 | 3.236 |
| C6 | -0.336 | -0.073 | -2.316 | -1.345 | 1.350 | -3.268 |
| C7 | -0.676 | -1.307 | -1.448 | -3.186 | 4.171 | -0.267 |
| C8 | -0.541 | -0.911 | -0.016 | 0.513 | -1.710 | -1.271 |
| C9 | 0.521 | -1.370 | 0.762 | -1.555 | 1.477 | 2.628 |
| C10 | 0.542 | -1.030 | 2.191 | 4.348 | -3.388 | -3.965 |
| C11 | -0.350 | -0.250 | 2.732 | -4.134 | 2.478 | -0.909 |
| C12 | -0.279 | 0.193 | 4.105 | 1.352 | -1.659 | 3.364 |
| F13 | -1.440 | 0.348 | 4.741 | -0.243 | 0.753 | -0.744 |
| F14 | 0.371 | -0.726 | 4.894 | -0.244 | -0.735 | -0.510 |
| F15 | 0.505 | 1.232 | 4.284 | -0.281 | 1.822 | -0.452 |
| C16 | -1.391 | 0.228 | 1.921 | -1.366 | -0.132 | -2.566 |
| C17 | -1.526 | -0.146 | 0.480 | -1.357 | 2.676 | 5.629 |
| H18 | 1.786 | -0.232 | -2.425 | 0.106 | 0.099 | 0.373 |
| H19 | 1.226 | 0.910 | -1.081 | -0.137 | -0.630 | -2.170 |
| H20 | -1.074 | 0.767 | -2.173 | 0.521 | -0.962 | 0.084 |
| H21 | -0.450 | -0.322 | -3.484 | 0.079 | 0.184 | 2.483 |
| H22 | -1.743 | -1.592 | -1.741 | 1.570 | 0.052 | 0.617 |
| H23 | 0.002 | -1.969 | -1.701 | 2.924 | -3.915 | -1.150 |
| H24 | 1.223 | -1.985 | 0.274 | 0.959 | -0.656 | 0.022 |
| H25 | 1.386 | -1.386 | 2.777 | -0.214 | -0.069 | -0.099 |
| H26 | -2.185 | 0.866 | 2.332 | 0.506 | -0.337 | -0.060 |
| H27 | -2.451 | 0.252 | 0.020 | 0.993 | -0.576 | -0.214 |

# C[C@H](O)[C@H](C)O

Energy above the relaxed shape: 2.350 eV

| atom | x (Å) | y (Å) | z (Å) | Fx (eV/Å) | Fy (eV/Å) | Fz (eV/Å) |
| --- | --- | --- | --- | --- | --- | --- |
| C1 | 1.205 | -1.070 | -0.593 | 4.757 | -0.363 | -2.398 |
| C2 | -0.137 | -0.789 | -0.490 | -6.998 | 0.748 | 2.469 |
| O3 | -0.879 | -0.829 | -1.732 | 4.687 | -1.215 | -0.802 |
| C4 | -0.437 | 0.597 | 0.174 | 7.830 | -0.270 | -5.351 |
| C5 | 0.194 | 0.809 | 1.448 | -4.305 | 3.819 | 1.277 |
| O6 | -1.671 | 0.744 | 0.025 | -9.724 | 3.647 | 0.795 |
| H7 | 1.727 | -0.388 | -1.305 | -0.294 | -0.002 | 0.719 |
| H8 | 1.261 | -1.978 | -1.115 | 0.441 | -1.651 | -0.659 |
| H9 | 1.809 | -1.197 | 0.291 | -0.290 | 0.256 | 0.492 |
| H10 | -0.710 | -1.579 | 0.136 | 1.116 | 1.041 | -0.296 |
| H11 | -1.725 | -0.547 | -1.573 | -2.929 | 1.117 | 0.890 |
| H12 | 0.062 | 1.299 | -0.631 | 0.029 | -0.804 | 1.187 |
| H13 | -0.233 | 0.079 | 2.036 | -0.331 | -1.528 | 2.172 |
| H14 | 1.182 | 0.798 | 1.345 | 4.007 | -0.067 | 0.107 |
| H15 | -0.204 | 1.873 | 1.818 | 1.151 | -2.164 | -0.419 |
| H16 | -1.985 | 1.711 | 0.147 | 0.855 | -2.562 | -0.185 |